Calculated positions (Å), molecules relaxed and distorted. Atoms in the order of the SMILES, hydrogens last

COc1ccc([C@@H](O)S)cc1

Relaxed:
Positions:
C1 1.987 1.747 -2.598
O2 2.311 1.195 -1.337
C3 1.286 0.665 -0.618
C4 1.637 0.113 0.618
C5 0.666 -0.446 1.425
C6 -0.672 -0.467 1.023
C7 -1.706 -1.106 1.905
O8 -2.970 -0.571 1.596
S9 -1.689 -2.931 1.781
C10 -1.013 0.085 -0.201
C11 -0.042 0.650 -1.029
H12 1.557 0.993 -3.260
H13 1.291 2.581 -2.497
H14 2.922 2.105 -3.016
H15 2.674 0.138 0.921
H16 0.947 -0.877 2.377
H17 -1.453 -0.932 2.955
H18 -3.629 -1.141 1.999
H19 -1.722 -2.967 0.443
H20 -2.047 0.088 -0.511
H21 -0.337 1.077 -1.974

9319 meV higher:
Positions:
C1 2.182 1.721 -2.608
O2 2.333 1.085 -1.195
C3 1.336 0.592 -0.658
C4 1.412 0.109 0.581
C5 0.575 -0.368 1.400
C6 -0.711 -0.422 1.120
C7 -2.011 -1.203 1.985
O8 -2.987 -0.471 1.723
S9 -1.749 -3.020 1.960
C10 -0.960 0.230 -0.040
C11 -0.254 0.764 -1.075
H12 1.411 0.913 -3.269
H13 1.200 2.614 -2.588
H14 2.928 2.305 -2.915
H15 2.659 0.122 0.952
H16 0.995 -0.908 2.213
H17 -1.484 -0.760 2.974
H18 -3.696 -1.162 2.202
H19 -1.864 -3.032 0.460
H20 -2.143 0.000 -0.381
H21 -0.202 1.331 -2.156

CC[C@@H]1NC(=O)[C@@H]1[S@](C)=O

1403 meV higher:
Positions:
C1 1.524 -0.049 -2.611
C2 0.298 0.070 -1.776
C3 0.749 0.586 -0.287
N4 1.558 -0.438 0.508
C5 0.687 -0.363 1.542
O6 0.674 -0.848 2.662
C7 -0.311 0.677 0.785
S8 -1.869 -0.124 0.471
C9 -2.459 -0.020 2.179
O10 -1.789 -1.469 0.089
H11 2.115 0.909 -2.776
H12 2.330 -0.783 -2.235
H13 1.324 -0.461 -3.612
H14 -0.360 0.814 -2.159
H15 -0.198 -0.806 -1.580
H16 1.359 1.576 -0.506
H17 2.448 -0.778 0.424
H18 -0.416 1.661 1.298
H19 -1.698 -0.625 2.833
H20 -2.549 1.057 2.526
H21 -3.452 -0.523 2.245

Relaxed:
Positions:
C1 1.572 -0.067 -2.621
C2 0.360 0.068 -1.710
C3 0.760 0.595 -0.348
N4 1.531 -0.335 0.490
C5 0.683 -0.323 1.554
O6 0.703 -0.837 2.641
C7 -0.280 0.626 0.810
S8 -1.915 -0.066 0.469
C9 -2.447 -0.035 2.186
O10 -1.734 -1.489 0.104
H11 2.083 0.889 -2.744
H12 2.288 -0.781 -2.214
H13 1.282 -0.423 -3.607
H14 -0.359 0.765 -2.147
H15 -0.144 -0.890 -1.592
H16 1.264 1.559 -0.453
H17 2.445 -0.745 0.385
H18 -0.417 1.596 1.283
H19 -1.735 -0.608 2.779
H20 -2.510 0.996 2.528
H21 -3.430 -0.496 2.203